Computed dissociation curves (isolated molecules, molecules kept rigid in the shapes that they have in contact, zero with the same shapes far apart, from a machine-learned potential, ±0.4 kJ/mol)

COC=O and C1=CCC=C1, C···C

distance (Å): interaction energy (kJ/mol)
3.05: -7
3.25: -14
3.45: -16
3.65: -15
3.85: -13
4.15: -10
4.45: -7
4.95: -4
5.45: -3
6.45: -1
7.45: -1
9.45: 0

CO[C@@H](C)F and CC(C)=O, F···C

2.53: -11
2.73: -20
2.93: -22
3.13: -21
3.33: -19
3.63: -15
3.93: -11
4.43: -7
4.93: -5
5.93: -2
6.93: -1
8.93: -1

C#CC/C=C/O and CN, H···N

1.42: -15
1.62: -40
1.82: -45
2.02: -43
2.22: -37
2.52: -28
2.82: -21
3.32: -13
3.82: -8
4.82: -4
5.82: -2
7.82: -1

C#CCC[SiH3] and CC#N, Si···N

3.64: -11
3.84: -16
4.04: -18
4.24: -17
4.44: -15
4.74: -12
5.04: -9
5.54: -6
6.04: -3
7.04: -1
8.04: 0
10.04: 0

N and N#N, N···N

2.94: 0
3.14: -3
3.34: -3
3.54: -3
3.74: -2
4.04: -2
4.34: -1
4.84: -1
5.34: 0
6.34: 0
7.34: 0
9.34: 0

CCO and O, O···H

1.50: -7
1.70: -24
1.90: -27
2.10: -25
2.30: -22
2.60: -16
2.90: -12
3.40: -7
3.90: -4
4.90: -2
5.90: -1
7.90: 0